Calculated proton affinities (isolated molecules, 298.15 K, from a machine-learned potential, ±2 kJ/mol)

CC(=O)N1CCC(C(N)=O)C1:

ion formed: atom, proton affinity (kJ/mol)
CC(=[OH+])N1CCC(C(N)=O)C1: O, 934

CC(=O)N1CCC(C2CC2)C1:

CC(=[OH+])N1CCC(C2CC2)C1: O, 935